Electron affinities of radicals (calculated, gas phase, 298.15 K, ±0.5 kcal/mol)

radical: anion | electron affinity (kcal/mol)
CSC=C=CC[NH]: CSC=C=CC[NH-] | 28.7
[CH2]C(=O)C=C=CCSC: [CH2-]C(=O)C=C=CCSC | 48.6
[CH2]S(=O)C=C=CCO: [CH2-]S(=O)C=C=CCO | 51.9
CP(C)C=C=CC[O]: CP(C)C=C=CC[O-] | 53.0
CS(=O)C=C=CC[O]: CS(=O)C=C=CC[O-] | 62.5